Conformers (computed, isolated molecules, atoms numbered as in the SMILES, hydrogens last, from a machine-learned potential, ±0.004 eV):

C=C[C@H]1CC[C@@H](CO)C1:

{"conformer": "1", "shape": "C1-C2-C3-C4 121°; C5-C6-C7-O8 -67°; C6-C7-O8-H21 179°", "delta_e_ev": 0.000}
{"conformer": "2", "shape": "C1-C2-C3-C4 121°; C5-C6-C7-O8 -179°; C6-C7-O8-H21 -61°", "delta_e_ev": 0.001}
{"conformer": "3", "shape": "C1-C2-C3-C4 120°; C5-C6-C7-O8 -65°; C6-C7-O8-H21 62°", "delta_e_ev": 0.017}
{"conformer": "4", "shape": "C1-C2-C3-C4 121°; C5-C6-C7-O8 60°; C6-C7-O8-H21 -179°", "delta_e_ev": 0.034}
{"conformer": "5", "shape": "C1-C2-C3-C4 7°; C5-C6-C7-O8 -179°; C6-C7-O8-H21 -179°", "delta_e_ev": 0.037}

O=C(O)Cc1ccc([N+](=O)[O-])cc1:

{"conformer": "1", "shape": "O1-C2-O3-H14 1°; O1-C2-C4-C5 -93°; C2-C4-C5-C6 -102°; C7-C8-N9-O10 -180°", "delta_e_ev": 0.000}
{"conformer": "2", "shape": "O1-C2-O3-H14 -1°; O1-C2-C4-C5 -16°; C2-C4-C5-C6 -118°; C7-C8-N9-O10 0°", "delta_e_ev": 0.002}
{"conformer": "3", "shape": "O1-C2-O3-H14 0°; O1-C2-C4-C5 -1°; C2-C4-C5-C6 -90°; C7-C8-N9-O10 0°", "delta_e_ev": 0.007}
{"conformer": "4", "shape": "O1-C2-O3-H14 -177°; O1-C2-C4-C5 155°; C2-C4-C5-C6 -82°; C7-C8-N9-O10 -177°", "delta_e_ev": 0.199}
{"conformer": "5", "shape": "O1-C2-O3-H14 180°; O1-C2-C4-C5 0°; C2-C4-C5-C6 -90°; C7-C8-N9-O10 0°", "delta_e_ev": 0.241}

NN[C@H]1CC[C@H]2[C@H](C1)[C@H](C#C[C@@H]1CCCN1)CN[C@H]2C(F)F:

{"conformer": "1", "shape": "H23-N1-N2-C3 -152°; N1-N2-C3-C4 177°; N18-C19-C20-F21 -158°; N2 on C3 equatorial; C19 on C6 equatorial; C9 on C7 equatorial; C5 on C6 equatorial; C8 on C7 equatorial; C10 on C9 axial; C20 on C19 axial", "delta_e_ev": 0.000}
{"conformer": "2", "shape": "H23-N1-N2-C3 -153°; N1-N2-C3-C4 71°; N18-C19-C20-F21 -42°; N2 on C3 equatorial; C19 on C6 equatorial; C9 on C7 equatorial; C5 on C6 equatorial; C8 on C7 equatorial; C10 on C9 axial; C20 on C19 axial", "delta_e_ev": 0.100}
{"conformer": "3", "shape": "H23-N1-N2-C3 -153°; N1-N2-C3-C4 177°; N18-C19-C20-F21 -41°; N2 on C3 equatorial; C19 on C6 equatorial; C9 on C7 equatorial; C5 on C6 equatorial; C8 on C7 equatorial; C10 on C9 axial; C20 on C19 axial", "delta_e_ev": 0.113}
{"conformer": "4", "shape": "H23-N1-N2-C3 84°; N1-N2-C3-C4 169°; N18-C19-C20-F21 -55°", "delta_e_ev": 0.242}
{"conformer": "5", "shape": "H23-N1-N2-C3 85°; N1-N2-C3-C4 73°; N18-C19-C20-F21 -51°", "delta_e_ev": 0.323}

CN(c1ccncc1)[C@H]1CCN[C@H]2NCC[C@H]3CCCCC[C@]321:

{"conformer": "1", "shape": "C1-N2-C3-C4 -178°; C1-N2-C9-C10 -41°; N2 on C9 equatorial; N14 on C13 equatorial; C22 on C23 axial; C17 on C23 equatorial; N12 on C13 equatorial; C18 on C17 equatorial; C22 on C23 axial; C9 on C23 equatorial", "delta_e_ev": 0.000}
{"conformer": "2", "shape": "C1-N2-C3-C4 -6°; C1-N2-C9-C10 -51°; N2 on C9 equatorial; N14 on C13 equatorial; C22 on C23 axial; C17 on C23 equatorial; N12 on C13 equatorial; C18 on C17 equatorial; C22 on C23 axial; C9 on C23 equatorial", "delta_e_ev": 0.000}
{"conformer": "3", "shape": "C1-N2-C3-C4 -7°; C1-N2-C9-C10 125°; N2 on C9 equatorial; N14 on C13 equatorial; C22 on C23 axial; C17 on C23 equatorial; N12 on C13 equatorial; C18 on C17 equatorial; C22 on C23 axial; C9 on C23 equatorial", "delta_e_ev": 0.226}
{"conformer": "4", "shape": "C1-N2-C3-C4 -5°; C1-N2-C9-C10 -35°", "delta_e_ev": 0.297}

CN(c1ccncc1)[C@H]1CCN[C@H]2NCC[C@@H]3CCCCC[C@]321:

{"conformer": "1", "shape": "C1-N2-C3-C4 173°; C1-N2-C9-C10 -38°", "delta_e_ev": 0.000}
{"conformer": "2", "shape": "C1-N2-C3-C4 -178°; C1-N2-C9-C10 -38°", "delta_e_ev": 0.086}
{"conformer": "3", "shape": "C1-N2-C3-C4 -17°; C1-N2-C9-C10 -48°", "delta_e_ev": 0.094}
{"conformer": "4", "shape": "C1-N2-C3-C4 -23°; C1-N2-C9-C10 -49°", "delta_e_ev": 0.152}

CN(c1ccncc1)[C@H]1CCN[C@H]2NCC[C@@H]3CCCCC[C@@]321:

{"conformer": "1", "shape": "C1-N2-C3-C4 177°; C1-N2-C9-C10 -36°; N2 on C9 equatorial; N14 on C13 equatorial; C22 on C23 equatorial; C17 on C23 axial; N12 on C13 axial; C18 on C17 equatorial; C22 on C23 axial; C9 on C23 equatorial", "delta_e_ev": 0.000}
{"conformer": "2", "shape": "C1-N2-C3-C4 -3°; C1-N2-C9-C10 122°; N2 on C9 equatorial; N14 on C13 equatorial; C22 on C23 equatorial; C17 on C23 axial; N12 on C13 axial; C18 on C17 equatorial; C22 on C23 axial; C9 on C23 equatorial", "delta_e_ev": 0.092}
{"conformer": "3", "shape": "C1-N2-C3-C4 -12°; C1-N2-C9-C10 -45°", "delta_e_ev": 0.179}
{"conformer": "4", "shape": "C1-N2-C3-C4 -12°; C1-N2-C9-C10 -47°", "delta_e_ev": 0.246}